**Heats of reaction, calculated (isolated molecules, 298.15 K, ±0.8 kcal/mol)**

reaction: type; ΔH (kcal/mol)
- ethane (CC) + Cc1nccc([N+](=O)[O-])n1 = CCc1nccc([N+](=O)[O-])n1 + methane (C): reverse of the exchange of groups with methane; -2.6
- CCc1nc([N+](=O)[O-])cc([N+](=O)[O-])n1 + water (O) = CCc1nccc([N+](=O)[O-])n1 + nitric acid (O[N+](=O)[O-]): reverse of the nitration of the aromatic ring with nitric acid; 24.2
- CC(Cl)c1nccc([N+](=O)[O-])n1 + hydrogen chloride (Cl) = CCc1nccc([N+](=O)[O-])n1 + chlorine (ClCl): reverse of the chlorination of a saturated carbon; 27.8
- CCc1ncc(Cl)c([N+](=O)[O-])n1 + hydrogen chloride (Cl) = CCc1nccc([N+](=O)[O-])n1 + chlorine (ClCl): reverse of the chlorination of the aromatic ring; 22.8
- O=[N+]([O-])c1ccnc(CCCl)n1 + hydrogen chloride (Cl) = CCc1nccc([N+](=O)[O-])n1 + chlorine (ClCl): reverse of the chlorination of a saturated carbon; 28.3
- CCc1nccc(N)n1 + 2 water (O) = CCc1nccc([N+](=O)[O-])n1 + 3 hydrogen ([H][H]): reverse of the reduction of the nitro group with hydrogen; 121.9
- CCc1nc(Cl)cc([N+](=O)[O-])n1 + hydrogen chloride (Cl) = CCc1nccc([N+](=O)[O-])n1 + chlorine (ClCl): reverse of the chlorination of the aromatic ring; 29.7
- CCc1ncc([N+](=O)[O-])c([N+](=O)[O-])n1 + water (O) = CCc1nccc([N+](=O)[O-])n1 + nitric acid (O[N+](=O)[O-]): reverse of the nitration of the aromatic ring with nitric acid; 18.2
- C#CC(C)(C)C1(Cl)COCSC1 + neopentane (CC(C)(C)C) = C#CC(C)(CC(C)(C)C)C1(Cl)COCSC1 + methane (C): reverse of the exchange of groups with methane; 4.3
- C#CC(C)(CC(C)(C)C)C1(Cl)CSCOC1Cl + hydrogen chloride (Cl) = C#CC(C)(CC(C)(C)C)C1(Cl)COCSC1 + chlorine (ClCl): reverse of the chlorination of a saturated carbon; 24.2
- C=CC(C)(CC(C)(C)C)C1(Cl)COCSC1 = C#CC(C)(CC(C)(C)C)C1(Cl)COCSC1 + hydrogen ([H][H]): reverse of the hydrogenation of the C#C bond to C=C; 38.3
- C#CC(C)(CC(C)(C)C)C1(O)COCSC1 + hydrogen chloride (Cl) = C#CC(C)(CC(C)(C)C)C1(Cl)COCSC1 + water (O): reverse of the exchange of chlorine for hydroxyl; 1.1
- C#CC(C)(CC(C)(C)C)C1=COCSC1 + hydrogen chloride (Cl) = C#CC(C)(CC(C)(C)C)C1(Cl)COCSC1: reverse of the loss of hydrogen chloride; -6.7
- C#CC(C)(CC(C)(C)C)C1(Cl)COCS(=O)C1 + water (O) = C#CC(C)(CC(C)(C)C)C1(Cl)COCSC1 + hydrogen peroxide (OO): reverse of the oxidation of the sulfur atom with hydrogen peroxide; 47.4
- C#CC(C)(CC(C)(C)C)C1=CSCOC1 + hydrogen chloride (Cl) = C#CC(C)(CC(C)(C)C)C1(Cl)COCSC1: reverse of the loss of hydrogen chloride; -8.9
- CC(=O)CCc1ccccc1 + trimethylamine (CN(C)C) = CN(C)CC(=O)CCc1ccccc1 + methane (C): reverse of the exchange of groups with methane; -3.7
- CN(C)CC(=O)CCc1ccc(Cl)cc1 + hydrogen chloride (Cl) = CN(C)CC(=O)CCc1ccccc1 + chlorine (ClCl): reverse of the chlorination of the aromatic ring; 29.6
- CN=C(CCc1ccccc1)CN(C)C + water (O) = CN(C)CC(=O)CCc1ccccc1 + methylamine (CN): reverse of the imine formation with methylamine; -0.9
- CCCc1ccccc1 + CN(C)CC=O = CN(C)CC(=O)CCc1ccccc1 + methane (C): reverse of the exchange of groups with methane; -11.5
- CN(C)C(Cl)C(=O)CCc1ccccc1 + hydrogen chloride (Cl) = CN(C)CC(=O)CCc1ccccc1 + chlorine (ClCl): reverse of the chlorination of a saturated carbon; 32.5
- CN(C)CC(=O)CCc1cccc([N+](=O)[O-])c1 + water (O) = CN(C)CC(=O)CCc1ccccc1 + nitric acid (O[N+](=O)[O-]): reverse of the nitration of the aromatic ring with nitric acid; 30.4
- COC(O)(CCc1ccccc1)CN(C)C = CN(C)CC(=O)CCc1ccccc1 + methanol (CO): reverse of the addition of methanol to the carbonyl group; 9.9
- CN(C)CC(=O)CCc1ccccc1[N+](=O)[O-] + water (O) = CN(C)CC(=O)CCc1ccccc1 + nitric acid (O[N+](=O)[O-]): reverse of the nitration of the aromatic ring with nitric acid; 29.1
- NNc1csnc1[N+](=O)[O-] + water (O) = NNc1cnsc1 + nitric acid (O[N+](=O)[O-]): reverse of the nitration of the aromatic ring with nitric acid; 28.5
- NNc1cnsc1Cl + hydrogen chloride (Cl) = NNc1cnsc1 + chlorine (ClCl): reverse of the chlorination of the aromatic ring; 25.2
- NNc1csnc1Cl + hydrogen chloride (Cl) = NNc1cnsc1 + chlorine (ClCl): reverse of the chlorination of the aromatic ring; 30.2
- NNc1cnsc1[N+](=O)[O-] + water (O) = NNc1cnsc1 + nitric acid (O[N+](=O)[O-]): reverse of the nitration of the aromatic ring with nitric acid; 28.5
- Cc1ccc(C=CC(=O)OC[SiH3])cc1[N+](=O)[O-] + water (O) = Cc1ccc(C=CC(=O)OC[SiH3])cc1 + nitric acid (O[N+](=O)[O-]): reverse of the nitration of the aromatic ring with nitric acid; 28.0
- CC=Cc1ccc(C)cc1 + O=COC[SiH3] = Cc1ccc(C=CC(=O)OC[SiH3])cc1 + methane (C): reverse of the exchange of groups with methane; -11.0
- Cc1ccc(C(Cl)CC(=O)OC[SiH3])cc1 = Cc1ccc(C=CC(=O)OC[SiH3])cc1 + hydrogen chloride (Cl): reverse of the addition of hydrogen chloride to the C=C bond; 10.6
- Cc1ccc(C=CC(=O)OC[SiH3])c([N+](=O)[O-])c1 + water (O) = Cc1ccc(C=CC(=O)OC[SiH3])cc1 + nitric acid (O[N+](=O)[O-]): reverse of the nitration of the aromatic ring with nitric acid; 25.6
- Cc1ccc(C(Br)CC(=O)OC[SiH3])cc1 = Cc1ccc(C=CC(=O)OC[SiH3])cc1 + hydrogen bromide (Br): reverse of the addition of hydrogen bromide to the C=C bond; 12.9
- Cc1ccc(C=CC(=O)OC([SiH3])Cl)cc1 + hydrogen chloride (Cl) = Cc1ccc(C=CC(=O)OC[SiH3])cc1 + chlorine (ClCl): reverse of the chlorination of a saturated carbon; 29.3
- Cc1ccc(C=CC(=O)OC[SiH3])c(Cl)c1 + hydrogen chloride (Cl) = Cc1ccc(C=CC(=O)OC[SiH3])cc1 + chlorine (ClCl): reverse of the chlorination of the aromatic ring; 28.3
- Cc1ccc(C2CC=CCC2C(=O)OC[SiH3])cc1 = Cc1ccc(C=CC(=O)OC[SiH3])cc1 + 1,3-butadiene (C=CC=C): reverse of the Diels-Alder reaction with 1,3-butadiene; 36.8
- CC(=O)Nc1cc(C(=O)OCO)ccc1Cl + hydrogen chloride (Cl) = CC(=O)Nc1cccc(C(=O)OCO)c1 + chlorine (ClCl): reverse of the chlorination of the aromatic ring; 29.5
- CC(=O)Nc1cccc(C(=O)O)c1 + OCO = CC(=O)Nc1cccc(C(=O)OCO)c1 + water (O): reverse of the hydrolysis of the C(=O)-O bond; -3.5
- CC(=O)Nc1cccc(C(=O)OC(O)Cl)c1 + hydrogen chloride (Cl) = CC(=O)Nc1cccc(C(=O)OCO)c1 + chlorine (ClCl): reverse of the chlorination of a saturated carbon; 29.5
- CC(=O)Nc1ccc([N+](=O)[O-])c(C(=O)OCO)c1 + water (O) = CC(=O)Nc1cccc(C(=O)OCO)c1 + nitric acid (O[N+](=O)[O-]): reverse of the nitration of the aromatic ring with nitric acid; 23.7
- CC(=O)Nc1cc(Cl)cc(C(=O)OCO)c1 + hydrogen chloride (Cl) = CC(=O)Nc1cccc(C(=O)OCO)c1 + chlorine (ClCl): reverse of the chlorination of the aromatic ring; 28.6
- CC(=O)Nc1cccc(C(=O)OC=O)c1 + hydrogen ([H][H]) = CC(=O)Nc1cccc(C(=O)OCO)c1: reverse of the loss of hydrogen from the alcohol; -14.8
- acetic acid (CC(=O)O) + Nc1cccc(C(=O)OCO)c1 = CC(=O)Nc1cccc(C(=O)OCO)c1 + water (O): reverse of the hydrolysis of the C(=O)-N bond; -1.3
- ethane (CC) + O=CNc1cccc(C(=O)OCO)c1 = CC(=O)Nc1cccc(C(=O)OCO)c1 + methane (C): reverse of the exchange of groups with methane; -8.8